**Calculated electron affinities of radicals (isolated molecules, 298.15 K, machine-learned potential, ±0.7 kcal/mol)**

radical                        anion                           electron affinity (kcal/mol)
CCC1[N]CCC1C(N)C#Cc1ccnnc1CN   CCC1[N-]CCC1C(N)C#Cc1ccnnc1CN   37.2
CCC1NCCC1C([NH])C#Cc1ccnnc1CN  CCC1NCCC1C([NH-])C#Cc1ccnnc1CN  47.9
CCC1NCCC1C(N)C#Cc1ccnnc1C[NH]  CCC1NCCC1C(N)C#Cc1ccnnc1C[NH-]  43.5
CCC1[N]CCCO1                   CCC1[N-]CCCO1                   30.1
CCC1OCCCC1[NH]                 CCC1OCCCC1[NH-]                 24.1